**Calculated reaction enthalpies from bond strengths (isolated molecules, 298.15 K, bond dissociation enthalpies in kJ/mol, machine-learned potential, ±1.8 kJ/mol)**

ClC1CN1 + bromine (BrBr) -> ClC1(Br)CN1 + hydrogen bromide (Br): ΔH -32 kJ/mol
  broken: C-H in ClC1CN1 430, Br-Br in bromine (BrBr) 192
  formed: C-Br in ClC1(Br)CN1 289, H-Br in hydrogen bromide (Br) 365

FC(F)(F)C1CN1 + chlorine (ClCl) -> FC(F)(F)C1(Cl)CN1 + hydrogen chloride (Cl): ΔH -110 kJ/mol
  broken: C-H in FC(F)(F)C1CN1 443, Cl-Cl in chlorine (ClCl) 242
  formed: C-Cl in FC(F)(F)C1(Cl)CN1 364, H-Cl in hydrogen chloride (Cl) 431

NC1CN1 + chlorine (ClCl) -> hydrogen chloride (Cl) + NC1(Cl)CN1: ΔH -134 kJ/mol
  broken: H-C in NC1CN1 416, Cl-Cl in chlorine (ClCl) 242
  formed: H-Cl in hydrogen chloride (Cl) 431, C-Cl in NC1(Cl)CN1 361